Computed bond strengths (isolated molecules, 298.15 K, some bonds left out, ±0.02 eV)

CCCC(=S)OCS(C)(=O)=O

bond	radicals formed	bond dissociation enthalpy (eV)
C-O	CCCC([O])=S + [CH2]S(C)(=O)=O	2.673
C-S	[CH2]OC(=S)CCC + C[S](=O)=O	2.869
C-S	CCCC(=S)OC[S](=O)=O + methyl radical, [CH3]	3.069
C-C	ethyl radical, [CH2]C + [CH2]C(=S)OCS(C)(=O)=O	3.406
C-H	CC[CH]C(=S)OCS(C)(=O)=O + hydrogen atom, [H]	3.772
C-C	methyl radical, [CH3] + [CH2]CC(=S)OCS(C)(=O)=O	3.907
C-C	[CH2]CC + CS(=O)(=O)CO[C]=S	3.985
C-O	CCC[C]=S + CS(=O)(=O)C[O]	4.094
C-H	C[CH]CC(=S)OCS(C)(=O)=O + hydrogen atom, [H]	4.259
C-H	CCCC(=S)O[CH]S(C)(=O)=O + hydrogen atom, [H]	4.269
C-H	[CH2]CCC(=S)OCS(C)(=O)=O + hydrogen atom, [H]	4.360
C-H	[CH2]S(=O)(=O)COC(=S)CCC + hydrogen atom, [H]	4.490

CCCOC(=S)CNC(C)=O

bond	radicals formed	bond dissociation enthalpy (eV)
C-O	[CH2]CC + CC(=O)NCC([O])=S	2.864
C-H	CCCOC(=S)[CH]NC(C)=O + hydrogen atom, [H]	3.383
C-C	CCCO[C]=S + [CH2]NC(C)=O	3.619
C-N	[CH2]C(=S)OCCC + CC([NH])=O	3.717
C-C	CCCOC(=S)CN[C]=O + methyl radical, [CH3]	3.859
C-C	ethyl radical, [CH2]C + [CH2]OC(=S)CNC(C)=O	3.898
C-C	methyl radical, [CH3] + [CH2]COC(=S)CNC(C)=O	3.958
C-N	CCCOC(=S)C[NH] + acetyl radical, C[C]=O	4.181
C-O	CCC[O] + CC(=O)NC[C]=S	4.210
C-H	CC[CH]OC(=S)CNC(C)=O + hydrogen atom, [H]	4.259
C-H	[CH2]C(=O)NCC(=S)OCCC + hydrogen atom, [H]	4.271
C-H	C[CH]COC(=S)CNC(C)=O + hydrogen atom, [H]	4.338
C-H	[CH2]CCOC(=S)CNC(C)=O + hydrogen atom, [H]	4.415

CCCOC(=S)COC(F)(F)F

bond	radicals formed	bond dissociation enthalpy (eV)
C-O	[CH2]CC + [O]C(=S)COC(F)(F)F	2.878
C-O	[CH2]C(=S)OCCC + [O]C(F)(F)F	3.672
C-H	CCCOC(=S)[CH]OC(F)(F)F + hydrogen atom, [H]	3.728
C-C	CCCO[C]=S + [CH2]OC(F)(F)F	3.754
C-C	ethyl radical, [CH2]C + [CH2]OC(=S)COC(F)(F)F	3.928
C-C	methyl radical, [CH3] + [CH2]COC(=S)COC(F)(F)F	3.968
C-O	CCC[O] + FC(F)(F)OC[C]=S	4.122
C-H	CC[CH]OC(=S)COC(F)(F)F + hydrogen atom, [H]	4.265
C-H	C[CH]COC(=S)COC(F)(F)F + hydrogen atom, [H]	4.321
C-H	[CH2]CCOC(=S)COC(F)(F)F + hydrogen atom, [H]	4.419
C-O	CCCOC(=S)C[O] + F[C](F)F	4.498
C-F	CCCOC(=S)CO[C](F)F + fluorine atom, [F]	5.552

CCCOC(=S)Cc1ccc(C)cc1

bond	radicals formed	bond dissociation enthalpy (eV)
C-O	[CH2]CC + Cc1ccc(CC([O])=S)cc1	2.794
C-C	CCCO[C]=S + [CH2]c1ccc(C)cc1	3.357
C-H	CCCOC(=S)[CH]c1ccc(C)cc1 + hydrogen atom, [H]	3.530
C-H	[CH2]c1ccc(CC(=S)OCCC)cc1 + hydrogen atom, [H]	3.890
C-C	ethyl radical, [CH2]C + [CH2]OC(=S)Cc1ccc(C)cc1	3.905
C-C	methyl radical, [CH3] + [CH2]COC(=S)Cc1ccc(C)cc1	3.957
C-C	[CH2]C(=S)OCCC + Cc1cc[c]cc1	4.034
C-O	CCC[O] + Cc1ccc(C[C]=S)cc1	4.212
C-H	CC[CH]OC(=S)Cc1ccc(C)cc1 + hydrogen atom, [H]	4.255
C-H	C[CH]COC(=S)Cc1ccc(C)cc1 + hydrogen atom, [H]	4.281
C-H	[CH2]CCOC(=S)Cc1ccc(C)cc1 + hydrogen atom, [H]	4.411
C-C	CCCOC(=S)Cc1cc[c]cc1 + methyl radical, [CH3]	4.484
C-H	CCCOC(=S)Cc1c[c]c(C)cc1 + hydrogen atom, [H]	4.874
C-H	CCCOC(=S)Cc1[c]cc(C)cc1 + hydrogen atom, [H]	4.890

CCOC(=S)CC(F)F

bond	radicals formed	bond dissociation enthalpy (eV)
C-O	ethyl radical, [CH2]C + [O]C(=S)CC(F)F	2.881
C-C	[CH2]C(=S)OCC + F[CH]F	3.640
C-C	CCO[C]=S + [CH2]C(F)F	3.913
C-C	methyl radical, [CH3] + [CH2]OC(=S)CC(F)F	3.944
C-H	CCOC(=S)[CH]C(F)F + hydrogen atom, [H]	3.978
C-O	CC[O] + FC(F)C[C]=S	4.170
C-H	C[CH]OC(=S)CC(F)F + hydrogen atom, [H]	4.244
C-H	CCOC(=S)C[C](F)F + hydrogen atom, [H]	4.447
C-H	[CH2]COC(=S)CC(F)F + hydrogen atom, [H]	4.475
C-F	CCOC(=S)C[CH]F + fluorine atom, [F]	5.251

CCOC(=S)CCCO

bond	radicals formed	bond dissociation enthalpy (eV)
C-O	ethyl radical, [CH2]C + [O]C(=S)CCCO	2.846
C-C	[CH2]C(=S)OCC + [CH2]CO	3.515
C-C	[CH2]CC(=S)OCC + [CH2]O	3.858
C-H	CCOC(=S)[CH]CCO + hydrogen atom, [H]	3.903
C-C	methyl radical, [CH3] + [CH2]OC(=S)CCCO	3.935
C-C	CCO[C]=S + [CH2]CCO	3.960
C-H	CCOC(=S)CC[CH]O + hydrogen atom, [H]	4.176
C-O	[CH2]CCC(=S)OCC + hydroxyl radical, [OH]	4.177
C-O	CC[O] + OCCC[C]=S	4.231
C-H	C[CH]OC(=S)CCCO + hydrogen atom, [H]	4.242
C-H	CCOC(=S)C[CH]CO + hydrogen atom, [H]	4.307
C-H	[CH2]COC(=S)CCCO + hydrogen atom, [H]	4.461
O-H	CCOC(=S)CCC[O] + hydrogen atom, [H]	4.642

CCOC(=S)CSC

bond	radicals formed	bond dissociation enthalpy (eV)
C-O	ethyl radical, [CH2]C + CSCC([O])=S	2.627
C-S	[CH2]C(=S)OCC + C[S]	2.710
C-S	CCOC(=S)C[S] + methyl radical, [CH3]	3.253
C-H	CCOC(=S)[CH]SC + hydrogen atom, [H]	3.500
C-C	CCO[C]=S + [CH2]SC	3.540
C-C	methyl radical, [CH3] + [CH2]OC(=S)CSC	3.927
C-H	[CH2]SCC(=S)OCC + hydrogen atom, [H]	4.100
C-O	CC[O] + CSC[C]=S	4.174
C-H	C[CH]OC(=S)CSC + hydrogen atom, [H]	4.235
C-H	[CH2]COC(=S)CSC + hydrogen atom, [H]	4.467

CCOC(=S)Cc1cccs1

bond	radicals formed	bond dissociation enthalpy (eV)
C-O	ethyl radical, [CH2]C + [O]C(=S)Cc1cccs1	2.749
C-C	CCO[C]=S + [CH2]c1cccs1	3.206
C-H	CCOC(=S)[CH]c1cccs1 + hydrogen atom, [H]	3.373
C-C	methyl radical, [CH3] + [CH2]OC(=S)Cc1cccs1	3.942
C-C	[CH2]C(=S)OCC + [c]1cccs1	4.196
C-O	CC[O] + S=[C]Cc1cccs1	4.215
C-H	C[CH]OC(=S)Cc1cccs1 + hydrogen atom, [H]	4.244
C-H	[CH2]COC(=S)Cc1cccs1 + hydrogen atom, [H]	4.464
C-H	CCOC(=S)Cc1c[c]cs1 + hydrogen atom, [H]	5.008
C-H	CCOC(=S)Cc1[c]ccs1 + hydrogen atom, [H]	5.020
C-H	CCOC(=S)Cc1cc[c]s1 + hydrogen atom, [H]	5.098